Distorted molecules, computed positions (Å) and forces (kJ/mol/Å, ±0.9). Atoms in the order of the SMILES, hydrogens last

C#CC/C=C/C=C/C1CC1:

Energy above the relaxed shape: 15.1 kJ/mol

{"atoms": ["C", "C", "C", "C", "C", "C", "C", "C", "C", "C", "H", "H", "H", "H", "H", "H", "H", "H", "H", "H", "H", "H"],
 "positions": [[-0.445, 0.463, 4.55], [0.223, -0.331, 3.938], [1.028, -1.289, 3.186], [1.011, -1.085, 1.696], [0.336, -0.128, 1.049], [0.353, 0.023, -0.396], [-0.332, 0.977, -1.042], [-0.389, 1.156, -2.509], [-0.011, 0.054, -3.453], [-1.457, 0.434, -3.3], [-1.031, 1.158, 5.097], [0.68, -2.299, 3.415], [2.06, -1.242, 3.544], [1.607, -1.791, 1.127], [-0.26, 0.577, 1.617], [0.908, -0.623, -0.913], [-0.915, 1.68, -0.454], [-0.18, 2.162, -2.851], [0.491, 0.329, -4.367], [0.299, -0.89, -3.032], [-2.091, -0.244, -2.749], [-1.936, 0.965, -4.109]],
 "forces": [[0.1, 0.0, 0.2], [-0.4, -0.1, -0.4], [3.1, 2.1, -0.8], [1.1, -1.4, -1.5], [-5.5, 6.8, 1.6], [-198.0, 230.1, 183.7], [-7.6, 9.8, 7.4], [-1.0, -2.5, 1.2], [1.1, -0.8, 1.7], [0.5, 2.0, 0.7], [-0.3, 0.5, 0.4], [-1.0, -2.5, 0.6], [-0.9, 0.1, 0.0], [-0.6, 0.5, 1.1], [-0.1, 0.0, 2.0], [208.1, -243.2, -194.6], [0.6, -0.7, -2.7], [0.1, 0.0, 0.1], [0.4, 0.0, -0.7], [0.2, -0.1, 0.2], [0.2, -0.1, -0.4], [-0.1, -0.3, 0.1]]}

Bond to hydrogen, length, relaxed length, force on H away from its neighbour:
C1–H11 1.061 1.061 0.7
C3–H12 1.093 1.093 2.8
C3–H13 1.093 1.093 -0.8
C4–H14 1.085 1.085 -1.2
C5–H15 1.084 1.084 1.1
C6–H16 0.996 1.083 374.6
C7–H17 1.086 1.086 -2.2
C8–H18 1.083 1.083 0.0
C9–H19 1.078 1.078 0.8
C9–H20 1.079 1.079 0.2
C10–H21 1.079 1.079 -0.3
C10–H22 1.080 1.080 -0.2

C[C@@H]1CCC[C@@H]1C=[N+]=[N-]:

Energy above the relaxed shape: 37.1 kJ/mol

{"atoms": ["C", "C", "C", "C", "C", "C", "C", "N", "N", "H", "H", "H", "H", "H", "H", "H", "H", "H", "H", "H", "H"],
 "positions": [[-0.061, -2.235, -0.131], [0.588, -0.908, -0.194], [0.656, -0.209, 1.217], [0.921, 1.299, 0.867], [0.597, 1.468, -0.653], [-0.123, 0.142, -1.02], [-1.643, 0.23, -0.73], [-2.115, 1.178, -0.001], [-2.497, 2.07, 0.603], [-0.13, -2.692, -1.114], [-1.062, -2.197, 0.351], [0.514, -2.958, 0.486], [1.578, -0.99, -0.565], [1.482, -0.626, 1.782], [-0.198, -0.327, 1.723], [1.929, 1.593, 1.061], [0.262, 1.927, 1.472], [1.534, 1.513, -1.229], [0.051, 2.364, -0.852], [-0.009, -0.069, -2.084], [-2.333, -0.499, -1.013]],
 "forces": [[-47.3, -151.3, 71.9], [-80.2, 116.2, 188.8], [383.8, 83.9, -304.6], [-106.1, -46.1, -12.4], [73.7, -132.4, 52.6], [-102.8, 101.0, -46.8], [187.0, 32.4, 2.0], [-9.5, 55.3, 10.2], [1.2, -9.1, 8.1], [-26.0, -6.6, -17.3], [49.6, 9.3, -50.4], [-12.3, 48.4, -27.6], [102.0, -10.2, -39.8], [2.5, -7.8, 24.2], [-319.4, -46.5, 178.6], [61.2, 11.3, 22.7], [14.6, 2.7, -7.3], [-29.5, 0.7, 17.9], [-49.4, 43.9, -23.3], [-11.3, -0.8, -9.0], [-81.6, -94.1, -38.6]]}

Bond to hydrogen, length, relaxed length, force on H away from its neighbour:
C1–H10 1.086 1.091 20.1
C1–H11 1.112 1.090 -66.2
C1–H12 1.111 1.091 -53.2
C2–H13 1.060 1.096 109.9
C3–H14 1.084 1.089 17.5
C3–H15 1.000 1.092 368.8
C4–H16 1.068 1.089 65.0
C4–H17 1.093 1.089 -11.3
C5–H18 1.101 1.090 -34.4
C5–H19 1.068 1.089 66.4
C6–H20 1.091 1.092 7.8
C7–H21 1.043 1.077 130.2